## Conformers, computed (isolated molecules, atoms numbered as in the SMILES, hydrogens last, from a machine-learned potential, ±0.4 kJ/mol)

### Cc1cc(/C=N\O)ncc1C#N

| conformer | shape | energy above the lowest (kJ/mol) |
| --- | --- | --- |
| 1 | C3-C4-C5-N6 -180°; C5-N6-O7-H18 0°; hydrogen bond O7-H···N8 1.75 Å | 0.0 |
| 2 | C3-C4-C5-N6 -1°; C5-N6-O7-H18 180° | 1.1 |
| 3 | C3-C4-C5-N6 159°; C5-N6-O7-H18 -178° | 21.2 |

### NCC1=C[C@@H](C2CC2)C1

| conformer | shape | energy above the lowest (kJ/mol) |
| --- | --- | --- |
| 1 | H10-N1-C2-C3 56°; N1-C2-C3-C4 -122°; C4-C5-C6-C7 -167° | 0.0 |
| 2 | H10-N1-C2-C3 -176°; N1-C2-C3-C4 -126°; C4-C5-C6-C7 -165° | 0.9 |
| 3 | H10-N1-C2-C3 -177°; N1-C2-C3-C4 -126°; C4-C5-C6-C7 -39° | 1.2 |
| 4 | H10-N1-C2-C3 -65°; N1-C2-C3-C4 123°; C4-C5-C6-C7 -168° | 1.3 |
| 5 | H10-N1-C2-C3 -66°; N1-C2-C3-C4 123°; C4-C5-C6-C7 -41° | 1.4 |

### O=C(Cc1ccncc1)NCc1ccc(Cl)cc1

| conformer | shape | energy above the lowest (kJ/mol) |
| --- | --- | --- |
| 1 | O1-C2-C3-C4 -172°; C2-C3-C4-C5 82°; O1-C2-N10-C11 6°; C2-N10-C11-C12 88°; N10-C11-C12-C13 -78° | 0.0 |
| 2 | O1-C2-C3-C4 164°; C2-C3-C4-C5 -74°; O1-C2-N10-C11 -8°; C2-N10-C11-C12 -89°; N10-C11-C12-C13 -102° | 0.1 |
| 3 | O1-C2-C3-C4 110°; C2-C3-C4-C5 -51°; O1-C2-N10-C11 -22°; C2-N10-C11-C12 -73°; N10-C11-C12-C13 94° | 0.2 |
| 4 | O1-C2-C3-C4 -91°; C2-C3-C4-C5 68°; O1-C2-N10-C11 13°; C2-N10-C11-C12 100°; N10-C11-C12-C13 127° | 1.3 |
| 5 | O1-C2-C3-C4 -101°; C2-C3-C4-C5 -121°; O1-C2-N10-C11 13°; C2-N10-C11-C12 86°; N10-C11-C12-C13 101° | 2.3 |

### COCCC(=O)/C=C(/O)NC(C)=O

| conformer | shape | energy above the lowest (kJ/mol) |
| --- | --- | --- |
| 1 | C1-O2-C3-C4 -176°; O2-C3-C4-C5 67°; C3-C4-C5-O6 51°; C4-C5-C7-C8 -179°; C7-C8-O9-H22 -180°; hydrogen bond O9-H···O13 1.67 Å; hydrogen bond N10-H···O6 1.73 Å | 0.0 |
| 2 | C1-O2-C3-C4 -180°; O2-C3-C4-C5 -180°; C3-C4-C5-O6 0°; C4-C5-C7-C8 -180°; C7-C8-O9-H22 -180°; hydrogen bond O9-H···O13 1.67 Å; hydrogen bond N10-H···O6 1.75 Å | 0.7 |
| 3 | C1-O2-C3-C4 178°; O2-C3-C4-C5 -60°; C3-C4-C5-O6 119°; C4-C5-C7-C8 179°; C7-C8-O9-H22 180°; hydrogen bond O9-H···O13 1.68 Å; hydrogen bond N10-H···O6 1.74 Å | 4.5 |
| 4 | C1-O2-C3-C4 71°; O2-C3-C4-C5 -83°; C3-C4-C5-O6 -39°; C4-C5-C7-C8 178°; C7-C8-O9-H22 -180°; hydrogen bond O9-H···O13 1.67 Å; hydrogen bond N10-H···O6 1.74 Å | 4.9 |
| 5 | C1-O2-C3-C4 -78°; O2-C3-C4-C5 -177°; C3-C4-C5-O6 -13°; C4-C5-C7-C8 179°; C7-C8-O9-H22 -179°; hydrogen bond O9-H···O13 1.67 Å; hydrogen bond N10-H···O6 1.75 Å | 7.2 |

### COCCC(=O)/C=C(\O)NC(C)=O

| conformer | shape | energy above the lowest (kJ/mol) |
| --- | --- | --- |
| 1 | C1-O2-C3-C4 -175°; O2-C3-C4-C5 67°; C3-C4-C5-O6 47°; C4-C5-C7-C8 -179°; C7-C8-O9-H22 0°; hydrogen bond O9-H···O6 1.54 Å | 0.0 |
| 2 | C1-O2-C3-C4 -175°; O2-C3-C4-C5 68°; C3-C4-C5-O6 44°; C4-C5-C7-C8 -178°; C7-C8-O9-H22 0°; hydrogen bond O9-H···O6 1.53 Å | 0.0 |
| 3 | C1-O2-C3-C4 71°; O2-C3-C4-C5 -83°; C3-C4-C5-O6 -43°; C4-C5-C7-C8 178°; C7-C8-O9-H22 0°; hydrogen bond O9-H···O6 1.54 Å | 4.5 |
| 4 | C1-O2-C3-C4 -66°; O2-C3-C4-C5 -50°; C3-C4-C5-O6 109°; C4-C5-C7-C8 177°; C7-C8-O9-H22 0°; hydrogen bond O9-H···O6 1.55 Å | 4.9 |
| 5 | C1-O2-C3-C4 -175°; O2-C3-C4-C5 76°; C3-C4-C5-O6 109°; C4-C5-C7-C8 179°; C7-C8-O9-H22 0°; hydrogen bond O9-H···O6 1.54 Å | 5.9 |

### COCCONc1cc(NC(=O)[C@@H]2[C@H]3CC[C@@H]3C[C@H]2C)[nH]n1

| conformer | shape | energy above the lowest (kJ/mol) |
| --- | --- | --- |
| 1 | C1-O2-C3-C4 175°; O2-C3-C4-O5 -74°; C3-C4-O5-N6 163°; C4-O5-N6-C7 -113°; O5-N6-C7-C8 36°; hydrogen bond N21-H···O12 2.08 Å | 0.0 |
| 2 | C1-O2-C3-C4 -79°; O2-C3-C4-O5 -67°; C3-C4-O5-N6 78°; C4-O5-N6-C7 70°; O5-N6-C7-C8 57°; hydrogen bond N6-H···O2 2.13 Å; hydrogen bond N21-H···O12 2.06 Å | 0.6 |
| 3 | C1-O2-C3-C4 72°; O2-C3-C4-O5 67°; C3-C4-O5-N6 -177°; C4-O5-N6-C7 -123°; O5-N6-C7-C8 47°; hydrogen bond N21-H···O12 2.06 Å | 8.4 |
| 4 | C1-O2-C3-C4 81°; O2-C3-C4-O5 177°; C3-C4-O5-N6 -179°; C4-O5-N6-C7 123°; O5-N6-C7-C8 -52°; hydrogen bond N21-H···O12 2.07 Å | 9.5 |
| 5 | C1-O2-C3-C4 -70°; O2-C3-C4-O5 85°; C3-C4-O5-N6 -179°; C4-O5-N6-C7 104°; O5-N6-C7-C8 160°; hydrogen bond N21-H···O12 2.07 Å | 11.0 |